A relaxed molecule: computed positions (Å); atoms in the order of the SMILES, hydrogens last

atom	x (Å)	y (Å)	z (Å)
C1	3.715	1.768	0.947
O2	2.408	2.311	0.947
C3	1.411	1.510	0.491
C4	1.593	0.212	0.024
C5	0.493	-0.520	-0.422
C6	-0.784	0.025	-0.412
C7	-1.978	-0.759	-0.842
C8	-1.777	-2.094	-1.589
O9	-1.191	-2.460	-2.567
N10	-2.581	-2.753	-0.684
C11	-2.763	-1.634	0.191
Br12	-1.922	-1.842	1.937
C13	-0.946	1.335	0.049
C14	0.132	2.072	0.499
H15	4.358	2.541	1.352
H16	3.773	0.880	1.578
H17	4.037	1.517	-0.064
H18	2.572	-0.240	-0.004
H19	0.648	-1.524	-0.792
H20	-2.680	-0.127	-1.388
H21	-2.809	-3.726	-0.571
H22	-3.788	-1.358	0.407
H23	-1.933	1.781	0.055
H24	0.012	3.084	0.857

Bonds of each atom but hydrogen, with their lengths:
C1: O2 1.415, H15 1.084, H16 1.091, H17 1.090
O2: C1 1.415, C3 1.358
C3: O2 1.358, C4 1.391, C14 1.397
C4: C3 1.391, C5 1.395, H18 1.079
C5: C4 1.395, C6 1.388, H19 1.081
C6: C5 1.388, C7 1.492, C13 1.398
C7: C6 1.492, C8 1.543, C11 1.565, H20 1.091
C8: C7 1.543, O9 1.197, N10 1.378
O9: C8 1.197
N10: C8 1.378, C11 1.432, H21 1.006
C11: C7 1.565, N10 1.432, Br12 1.949, H22 1.083
Br12: C11 1.949
C13: C6 1.398, C14 1.381, H23 1.083
C14: C3 1.397, C13 1.381, H24 1.080

Double bond: C8=O9
Aromatic bonds: C3:C4, C3:C14, C4:C5, C5:C6, C6:C13, C13:C14

SMILES: COc1ccc([C@H]2C(=O)N[C@H]2Br)cc1